Bond lengths and angles of OCC/C=C\F (computed, gas phase, atoms numbered as in the SMILES, hydrogens last)

bond	length (Å)
O1-C2	1.414
C2-C3	1.524
C3-C4	1.496
C4=C5	1.326
C5-F6	1.343

angle	value (degrees)
O1-C2-C3	112.3
C2-C3-C4	111.0
C3-C4-C5	125.5
C4-C5-F6	122.0